Conformers (computed, isolated molecules, atoms numbered as in the SMILES, hydrogens last, ±0.1 kcal/mol)

CO[C@@H]1C[C@H](C#N)CN1

| conformer | shape | relative energy (kcal/mol) |
| --- | --- | --- |
| 1 | C1-O2-C3-C4 -78° | 0.00 |
| 2 | C1-O2-C3-C4 -176° | 0.10 |
| 3 | C1-O2-C3-C4 66° | 2.47 |
| 4 | C1-O2-C3-C4 72° | 2.62 |

C=CC[C@@H](COC)OC(C)=O

| conformer | shape | relative energy (kcal/mol) |
| --- | --- | --- |
| 1 | C1-C2-C3-C4 116°; C2-C3-C4-C5 -58°; C3-C4-C5-O6 -60°; C4-C5-O6-C7 -179°; C3-C4-O8-C9 153° | 0.00 |
| 2 | C1-C2-C3-C4 117°; C2-C3-C4-C5 -58°; C3-C4-C5-O6 -61°; C4-C5-O6-C7 178°; C3-C4-O8-C9 82° | 0.02 |
| 3 | C1-C2-C3-C4 119°; C2-C3-C4-C5 175°; C3-C4-C5-O6 -63°; C4-C5-O6-C7 -177°; C3-C4-O8-C9 150° | 0.05 |
| 4 | C1-C2-C3-C4 -121°; C2-C3-C4-C5 71°; C3-C4-C5-O6 -170°; C4-C5-O6-C7 -180°; C3-C4-O8-C9 85° | 0.13 |
| 5 | C1-C2-C3-C4 -118°; C2-C3-C4-C5 178°; C3-C4-C5-O6 -62°; C4-C5-O6-C7 -176°; C3-C4-O8-C9 154° | 0.19 |

CC(=O)[C@@H]1CCC[C@@H]2CCCNCC[C@@]2(C(=O)c2nn[nH]n2)N1

| conformer | shape | relative energy (kcal/mol) |
| --- | --- | --- |
| 1 | C1-C2-C4-C5 -51°; C14-C15-C16-O17 -143°; C15-C16-C18-N19 -158°; hydrogen bond N23-H···O3 2.12 Å | 0.00 |
| 2 | C1-C2-C4-C5 -164°; C14-C15-C16-O17 -148°; C15-C16-C18-N19 1° | 1.56 |
| 3 | C1-C2-C4-C5 -74°; C14-C15-C16-O17 1°; C15-C16-C18-N19 151°; hydrogen bond N23-H···N22 2.20 Å | 1.68 |
| 4 | C1-C2-C4-C5 92°; C14-C15-C16-O17 116°; C15-C16-C18-N19 61°; hydrogen bond N23-H···O17 2.01 Å | 1.92 |
| 5 | C1-C2-C4-C5 -166°; C14-C15-C16-O17 123°; C15-C16-C18-N19 43°; hydrogen bond N23-H···O17 1.99 Å | 2.35 |

CC(=O)[C@@H]1CCC[C@H]2CCCNCC[C@@]2(C(=O)c2nn[nH]n2)N1

| conformer | shape | relative energy (kcal/mol) |
| --- | --- | --- |
| 1 | C1-C2-C4-C5 176°; C14-C15-C16-O17 -148°; C15-C16-C18-N19 12° | 0.00 |
| 2 | C1-C2-C4-C5 89°; C14-C15-C16-O17 110°; C15-C16-C18-N19 110°; hydrogen bond N23-H···O17 2.04 Å | 3.78 |
| 3 | C1-C2-C4-C5 -34°; C14-C15-C16-O17 -145°; C15-C16-C18-N19 -175° | 4.84 |
| 4 | C1-C2-C4-C5 -151°; C14-C15-C16-O17 17°; C15-C16-C18-N19 153° | 4.95 |
| 5 | C1-C2-C4-C5 -49°; C14-C15-C16-O17 -3°; C15-C16-C18-N19 33°; hydrogen bond N23-H···O3 2.11 Å | 5.41 |